# Torsional energies (calculated, gas phase, the rest relaxed at each angle, atoms numbered as in the SMILES, hydrogens last, ±0.004 eV)

## Nc1ccc([C@@H]2CCCC2=O)cc1

C4-C5-C6-C7 angle (degrees): relative energy (eV)
0: 0.000
15: 0.008
30: 0.028
45: 0.051
60: 0.059
75: 0.045
90: 0.032
105: 0.026
120: 0.022
135: 0.026
150: 0.025
165: 0.009
180: 0.002
195: 0.013
210: 0.038
225: 0.060
240: 0.066
255: 0.053
270: 0.040
285: 0.033
300: 0.027
315: 0.030
330: 0.025
345: 0.008

## CS(=O)(=O)CC1CC1

C1-S2-C5-C6 angle (degrees): relative energy (eV)
0: 0.151
15: 0.122
30: 0.070
45: 0.030
60: 0.000
75: 0.009
90: 0.055
105: 0.116
120: 0.151
135: 0.124
150: 0.075
165: 0.039
180: 0.036
195: 0.039
210: 0.075
225: 0.124
240: 0.151
255: 0.116
270: 0.055
285: 0.009
300: 0.000
315: 0.030
330: 0.070
345: 0.122

## C[S@@](=O)[C@@H]1C=CCC1

C1-S2-C4-C5 angle (degrees): relative energy (eV)
0: 0.152
15: 0.133
30: 0.082
45: 0.029
60: 0.001
75: 0.020
90: 0.092
105: 0.176
120: 0.230
135: 0.235
150: 0.187
165: 0.110
180: 0.039
195: 0.015
210: 0.057
225: 0.123
240: 0.163
255: 0.149
270: 0.092
285: 0.032
300: 0.000
315: 0.012
330: 0.063
345: 0.122

## C=CCC(=S)C#N

C1-C2-C3-C4 angle (degrees): relative energy (eV)
0: 0.036
15: 0.030
30: 0.043
45: 0.062
60: 0.068
75: 0.050
90: 0.016
105: 0.000
120: 0.001
135: 0.017
150: 0.049
165: 0.088
180: 0.109
195: 0.088
210: 0.049
225: 0.017
240: 0.001
255: 0.000
270: 0.016
285: 0.050
300: 0.068
315: 0.062
330: 0.043
345: 0.030